Effects of one substituent (computed, isolated molecules, 298.15 K, from a machine-learned potential, ±0.5 kcal/mol):

Bond dissociation enthalpy:

substituent	molecule	product	bond dissociation enthalpy (kcal/mol)
H	COCOCC(=O)O	CO[CH]OCC(=O)O + [H]	97.9
2-furyl	O=C(O)COCOCc1ccco1	O=C(O)CO[CH]OCc1ccco1 + [H]	98.5
trimethylsilyl	C[Si](C)(C)COCOCC(=O)O	C[Si](C)(C)CO[CH]OCC(=O)O + [H]	98.8
dimethylphosphino	CP(C)COCOCC(=O)O	CP(C)CO[CH]OCC(=O)O + [H]	97.7
carboxymethyl	O=C(O)CCOCOCC(=O)O	O=C(O)CCO[CH]OCC(=O)O + [H]	98.8

substituent	molecule	product	bond dissociation enthalpy (kcal/mol)
aminomethyl	NCC(F)NC(=O)c1ccccc1	NCC(F)NC(=O)c1[c]cccc1 + [H]	111.1
methoxy	COC(F)NC(=O)c1ccccc1	COC(F)NC(=O)c1[c]cccc1 + [H]	110.9
acetamido	CC(=O)NC(F)NC(=O)c1ccccc1	CC(=O)NC(F)NC(=O)c1[c]cccc1 + [H]	111.1
methyl	CC(F)NC(=O)c1ccccc1	CC(F)NC(=O)c1[c]cccc1 + [H]	110.6
carbamoyl	NC(=O)C(F)NC(=O)c1ccccc1	NC(=O)C(F)NC(=O)c1[c]cccc1 + [H]	111.3

Deprotonation enthalpy:

substituent	molecule	product	deprotonation enthalpy (kcal/mol)
ethyl	CCCC(O)CC	CCCC([O-])CC	372.7
H	CCC(C)O	CCC(C)[O-]	375.1
bromo	CCC(O)CBr	CCC([O-])CBr	362.6
methyl	CCC(O)CC	CCC([O-])CC	373.2
nitro	CCC(O)C[N+](=O)[O-]	CCC([O-])C[N+](=O)[O-]	358.5